Geometry and vibrations (calculated, isolated molecules, Å, at the energy minimum)

N[C@H]1CC[C@H]2CCCO[C@@H]21, C8H15NO

Harmonic vibrations (cm^-1): 72, 128, 181, 197, 284, 313, 349, 414, 435, 474, 490, 534, 578, 614, 780, 850, 873, 886, 897, 920, 950, 969, 978, 1012, 1057, 1070, 1106, 1128, 1143, 1156, 1176, 1204, 1211, 1240, 1244, 1266, 1281, 1302, 1314, 1325, 1340, 1355, 1368, 1379, 1395, 1406, 1421, 1447, 1483, 1494, 1498, 1509, 1516, 1656, 2945, 2982, 2983, 3009, 3019, 3037, 3048, 3064, 3074, 3088, 3098, 3110, 3117, 3492, 3576
Zero-point energy: 6.218 eV
Entropy at 298.15 K (vibrations below 60 cm^-1 counted as 60): 388.0 J/(mol K)
Rotational constants (GHz): 2.198, 1.166, 0.815

25
N[C@H]1CC[C@H]2CCCO[C@@H]21
C -1.932 -1.386 -0.306
C 0.715 -0.361 -0.489
H -0.896 -1.905 -2.105
H 2.158 -0.296 1.111
H 1.307 -2.367 -1.089
H -1.811 2.429 1.069
C -0.438 0.284 0.258
H -0.440 -0.082 1.298
H -1.084 -3.236 -0.968
C -0.071 1.748 0.275
O -1.693 0.017 -0.327
H -2.908 -1.534 -0.762
N -0.822 2.486 1.283
H -0.231 2.131 -0.740
C -0.856 -2.172 -1.047
H -0.579 3.468 1.252
H 0.664 0.002 -1.522
C 1.440 1.701 0.580
C 1.919 0.268 0.208
H 2.810 0.272 -0.416
H 1.980 2.465 0.023
H -1.982 -1.723 0.738
H 0.623 -2.243 0.529
C 0.540 -1.867 -0.496
H 1.587 1.900 1.641

N[C@H]1CC[C@@H]2CCCO[C@H]21, C8H15NO

Harmonic vibrations (cm^-1): 81, 135, 176, 244, 293, 329, 353, 390, 401, 448, 498, 574, 614, 718, 792, 830, 860, 882, 889, 907, 939, 974, 984, 987, 1044, 1071, 1088, 1123, 1131, 1152, 1174, 1189, 1210, 1232, 1245, 1272, 1284, 1306, 1323, 1330, 1343, 1354, 1379, 1380, 1395, 1408, 1420, 1428, 1483, 1485, 1497, 1508, 1510, 1646, 2931, 2979, 3008, 3011, 3038, 3038, 3056, 3064, 3075, 3088, 3099, 3110, 3116, 3498, 3587
Zero-point energy: 6.224 eV
Entropy at 298.15 K (vibrations below 60 cm^-1 counted as 60): 384.1 J/(mol K)
Rotational constants (GHz): 2.218, 1.195, 0.896

25
N[C@H]1CC[C@@H]2CCCO[C@H]21
H -0.202 1.541 -2.720
H -2.001 0.672 1.857
N 0.151 -0.893 -2.346
H -1.381 -0.246 -0.387
H 0.342 -0.796 -3.335
C 0.616 -1.604 1.687
H -0.303 1.021 2.166
H -0.851 -1.174 3.182
H -1.521 -1.738 1.654
C -0.984 0.349 1.632
H 0.429 -1.828 -2.073
H -1.581 2.123 -0.869
H 1.431 0.468 0.451
C -0.760 -1.093 2.097
C 0.708 -0.150 -0.107
O 0.853 -1.494 0.289
C 0.930 0.085 -1.590
H 1.391 -1.042 2.224
C -0.605 1.751 -0.564
H 0.728 -2.659 1.930
H -0.167 2.495 0.104
C -0.684 0.404 0.147
C 0.338 1.498 -1.776
H 1.128 2.246 -1.816
H 1.996 0.061 -1.836

CC/C(=C/c1cnc(C(F)(F)F)c(N(C)C)n1)CN, C12H17F3N4

Harmonic vibrations (cm^-1): 18, 40, 60, 70, 82, 101, 120, 122, 136, 165, 187, 206, 214, 227, 243, 261, 272, 278, 309, 322, 345, 360, 379, 414, 438, 497, 515, 524, 565, 605, 609, 647, 681, 699, 739, 789, 801, 812, 823, 878, 879, 916, 928, 963, 1022, 1046, 1068, 1077, 1092, 1097, 1110, 1135, 1159, 1167, 1176, 1184, 1201, 1224, 1239, 1282, 1284, 1290, 1315, 1325, 1354, 1362, 1402, 1418, 1443, 1444, 1459, 1484, 1486, 1491, 1495, 1500, 1509, 1512, 1513, 1519, 1541, 1580, 1596, 1657, 1699, 3007, 3010, 3018, 3019, 3046, 3067, 3076, 3096, 3102, 3122, 3136, 3148, 3151, 3183, 3190, 3488, 3576
Zero-point energy: 7.912 eV
Entropy at 298.15 K (vibrations below 60 cm^-1 counted as 60): 597.1 J/(mol K)
Rotational constants (GHz): 0.772, 0.199, 0.168

36
CC/C(=C/c1cnc(C(F)(F)F)c(N(C)C)n1)CN
C 2.393 0.920 0.605
H 1.002 1.016 2.790
H -1.200 -1.843 -3.163
N 0.458 -0.807 -2.518
H -1.691 -0.849 4.321
C 0.346 0.782 1.959
H 1.495 0.396 -3.901
F 3.086 -1.507 -3.211
H 2.884 1.441 1.415
C -1.487 1.168 3.560
H -2.114 2.061 3.481
H -0.238 0.273 -4.166
C -2.025 0.573 1.134
N -2.289 -0.866 1.032
C 3.508 -0.423 -2.551
C 0.652 -0.284 -3.862
H -3.147 -0.237 3.562
N 0.452 -0.077 -0.327
C 1.056 0.520 0.707
C 2.535 0.007 -1.474
H -1.595 -0.489 -2.081
H -3.061 -1.024 0.396
C -2.304 0.041 4.191
H -1.706 1.019 0.187
H -2.951 1.060 1.443
H -2.681 0.349 5.165
H 0.822 -1.091 -4.573
F 4.694 -0.717 -2.033
H -0.648 1.424 4.207
H -1.473 -1.292 0.609
N 3.123 0.629 -0.461
H -0.889 -1.975 -1.429
F 3.713 0.542 -3.467
C -0.884 -1.297 -2.277
C 1.144 -0.278 -1.456
C -0.978 0.830 2.187

C[Si](C)(C)C[C@](O)(C#N)c1ccco1, C10H15NO2Si

Harmonic vibrations (cm^-1): 33, 68, 81, 90, 102, 142, 158, 159, 172, 177, 194, 199, 223, 229, 240, 263, 332, 336, 412, 436, 479, 562, 607, 611, 627, 680, 690, 697, 707, 721, 740, 757, 779, 820, 830, 863, 873, 883, 885, 898, 911, 1006, 1025, 1035, 1092, 1113, 1169, 1224, 1247, 1264, 1290, 1290, 1298, 1308, 1371, 1417, 1443, 1455, 1456, 1462, 1468, 1472, 1478, 1548, 1637, 2279, 3026, 3026, 3032, 3036, 3088, 3106, 3110, 3111, 3114, 3116, 3126, 3263, 3274, 3296, 3805
Zero-point energy: 6.264 eV
Entropy at 298.15 K (vibrations below 60 cm^-1 counted as 60): 538.9 J/(mol K)
Rotational constants (GHz): 0.783, 0.525, 0.413

29
C[Si](C)(C)C[C@](O)(C#N)c1ccco1
C 1.594 -0.266 -2.680
C -0.034 0.592 1.999
Si -0.057 -1.065 1.139
C -1.807 -1.562 0.734
O 1.115 1.956 -0.865
H 0.720 -3.331 1.788
N 2.407 -0.264 -3.503
H -1.986 1.375 -1.721
H -1.833 -2.506 0.190
C -1.047 1.791 -1.402
C 0.531 3.164 -0.631
H -2.384 -1.681 1.653
C -0.786 3.123 -0.941
H 1.180 3.932 -0.256
H -0.844 -0.619 -2.968
H -0.490 1.377 1.394
H 1.292 -2.032 -0.707
H 1.765 -2.090 2.477
H -0.586 0.534 2.939
C 0.729 -2.344 2.252
H 0.192 -2.417 3.199
H -2.297 -0.811 0.116
C 1.051 -1.012 -0.399
O -0.587 -0.992 -2.119
H -1.487 3.934 -0.853
C 0.138 1.138 -1.332
C 0.534 -0.279 -1.636
H 0.987 0.899 2.233
H 1.993 -0.544 -0.100

C[C@H](CCC(=O)c1cnsn1)C1CCC1, C11H16N2OS

Harmonic vibrations (cm^-1): 18, 20, 41, 73, 103, 118, 135, 162, 174, 213, 266, 289, 296, 341, 412, 429, 472, 492, 516, 543, 634, 680, 692, 724, 768, 788, 809, 846, 859, 898, 906, 920, 937, 939, 950, 961, 973, 1008, 1021, 1048, 1061, 1105, 1137, 1162, 1193, 1208, 1218, 1226, 1235, 1258, 1262, 1268, 1280, 1292, 1321, 1340, 1356, 1380, 1390, 1409, 1417, 1428, 1453, 1482, 1483, 1490, 1504, 1506, 1511, 1517, 1748, 3013, 3023, 3026, 3033, 3040, 3048, 3054, 3066, 3079, 3093, 3100, 3108, 3109, 3113, 3129, 3243
Zero-point energy: 7.029 eV
Entropy at 298.15 K (vibrations below 60 cm^-1 counted as 60): 516.3 J/(mol K)
Rotational constants (GHz): 1.518, 0.203, 0.192

31
C[C@H](CCC(=O)c1cnsn1)C1CCC1
H -0.754 -2.262 -4.058
H -1.890 -1.068 -1.470
H 1.551 0.471 1.844
H -2.079 -1.089 -3.969
H -0.223 0.581 -0.618
C -0.541 0.564 2.176
C 0.704 -0.217 1.848
H 0.884 -0.875 2.704
H 1.433 -1.709 0.501
O -1.595 0.437 1.586
C -1.154 -1.685 -1.986
H 2.137 1.256 -0.128
H 1.870 1.141 -1.861
S 0.319 2.827 5.136
H -1.259 -2.716 -1.654
C 0.592 -1.012 0.558
N 0.655 1.730 3.991
H -0.494 0.639 -3.103
H -0.319 -1.612 0.594
C -0.468 1.526 3.314
H -2.558 2.286 3.376
C -1.149 -1.411 -3.506
H 0.750 -0.266 -3.991
C -1.561 2.301 3.785
C 1.900 0.565 -0.937
H 2.719 -0.154 -1.016
H 1.021 -1.790 -2.040
N -1.257 3.078 4.809
C -0.056 -0.348 -3.264
C 0.245 -1.029 -1.908
C 0.577 -0.160 -0.712

CC[C@H]1CCCCSC1, C8H16S

Harmonic vibrations (cm^-1): 60, 109, 153, 212, 229, 248, 266, 297, 360, 409, 439, 479, 531, 672, 712, 766, 778, 807, 852, 894, 907, 944, 988, 1004, 1040, 1067, 1084, 1096, 1124, 1140, 1204, 1214, 1233, 1259, 1273, 1294, 1314, 1320, 1338, 1377, 1383, 1387, 1396, 1404, 1418, 1463, 1469, 1481, 1491, 1498, 1500, 1509, 1516, 2988, 3018, 3021, 3022, 3027, 3033, 3036, 3054, 3061, 3064, 3071, 3074, 3097, 3106, 3111, 3117
Zero-point energy: 6.219 eV
Entropy at 298.15 K (vibrations below 60 cm^-1 counted as 60): 404.5 J/(mol K)
Rotational constants (GHz): 2.187, 0.988, 0.761

25
CC[C@H]1CCCCSC1
H 1.534 -2.819 -1.214
H -1.480 0.259 3.309
C -0.523 0.943 -0.719
C -0.782 0.458 2.496
H 1.450 -1.634 0.549
S -0.576 -1.131 1.655
H -0.203 -0.742 -2.652
C 0.135 -1.232 -1.735
C 0.865 -0.720 0.640
H -2.308 1.375 1.305
H -0.805 2.926 0.048
C -1.295 1.607 1.641
H 0.594 2.130 0.720
H 0.179 0.715 2.948
H -1.370 2.485 2.290
H 1.466 -0.021 1.223
H 0.893 -2.932 -2.843
H 2.117 -1.722 -2.463
C 0.551 -0.147 -0.743
H 1.485 0.300 -1.105
H -0.475 1.463 -1.678
H -0.735 -1.755 -1.328
H -1.502 0.458 -0.684
C -0.446 1.965 0.421
C 1.231 -2.231 -2.080